Calculated conformers of NCC(=S)OCOC(F)(F)F (isolated molecules, atoms numbered as in the SMILES, hydrogens last, ±0.1 kcal/mol)

conformer	shape	relative energy (kcal/mol)
1	H12-N1-C2-C3 -55°; N1-C2-C3-S4 -126°; C2-C3-O5-C6 -178°; C3-O5-C6-O7 178°; O5-C6-O7-C8 -89°	0.00
2	H12-N1-C2-C3 58°; N1-C2-C3-S4 119°; C2-C3-O5-C6 178°; C3-O5-C6-O7 -176°; O5-C6-O7-C8 -92°	0.20
3	H12-N1-C2-C3 -56°; N1-C2-C3-S4 -136°; C2-C3-O5-C6 179°; C3-O5-C6-O7 174°; O5-C6-O7-C8 90°	0.24
4	H12-N1-C2-C3 -175°; N1-C2-C3-S4 136°; C2-C3-O5-C6 -178°; C3-O5-C6-O7 80°; O5-C6-O7-C8 86°	1.34
5	H12-N1-C2-C3 176°; N1-C2-C3-S4 -134°; C2-C3-O5-C6 -179°; C3-O5-C6-O7 177°; O5-C6-O7-C8 91°	1.36

17
NCC(=S)OCOC(F)(F)F conformer 1, 0.00 kcal/mol
N -0.500 0.506 -2.567
C -0.245 -0.888 -2.249
C 0.444 -1.120 -0.923
S 1.821 -1.964 -0.713
O -0.249 -0.529 0.054
C 0.285 -0.603 1.368
O -0.591 0.114 2.195
C -0.328 1.432 2.326
F -1.265 1.956 3.086
F 0.858 1.647 2.899
F -0.312 2.070 1.156
H -1.029 0.947 -1.827
H 0.371 1.012 -2.655
H 0.365 -1.336 -3.026
H -1.198 -1.419 -2.218
H 0.281 -1.631 1.712
H 1.293 -0.194 1.381

17
NCC(=S)OCOC(F)(F)F conformer 2, 0.20 kcal/mol
N -2.031 -2.121 0.272
C -2.157 -0.746 0.727
C -1.393 0.258 -0.106
S -2.055 1.498 -0.928
O -0.089 -0.038 -0.083
C 0.775 0.780 -0.857
O 2.056 0.222 -0.744
C 2.819 0.713 0.256
F 3.111 2.002 0.070
F 2.227 0.620 1.445
F 3.942 0.027 0.281
H -1.060 -2.401 0.256
H -2.390 -2.215 -0.669
H -1.782 -0.682 1.750
H -3.203 -0.456 0.727
H 0.490 0.731 -1.902
H 0.739 1.806 -0.496

17
NCC(=S)OCOC(F)(F)F conformer 3, 0.24 kcal/mol
N -0.469 -1.477 -2.393
C 0.777 -0.780 -2.143
C 0.692 0.421 -1.224
S 1.422 1.852 -1.489
O -0.046 0.125 -0.151
C -0.215 1.146 0.822
O -1.122 0.653 1.769
C -0.582 -0.024 2.806
F 0.226 0.748 3.536
F 0.136 -1.074 2.414
F -1.569 -0.442 3.569
H -0.891 -1.775 -1.525
H -1.130 -0.867 -2.855
H 1.483 -1.477 -1.685
H 1.210 -0.447 -3.081
H -0.669 2.019 0.365
H 0.747 1.400 1.265

17
NCC(=S)OCOC(F)(F)F conformer 4, 1.34 kcal/mol
N 1.187 1.818 -1.825
C -0.223 1.455 -1.751
C -0.624 1.132 -0.338
S -1.980 1.648 0.384
O 0.300 0.310 0.202
C 0.100 -0.155 1.516
O -0.806 -1.239 1.541
C -0.271 -2.455 1.325
F 0.351 -2.544 0.148
F -1.246 -3.340 1.356
F 0.628 -2.781 2.259
H 1.411 2.110 -2.765
H 1.767 1.017 -1.613
H -0.830 2.289 -2.087
H -0.495 0.576 -2.352
H 1.078 -0.459 1.874
H -0.349 0.619 2.127